Reaction enthalpies from bond strengths, computed (gas phase, 298.15 K, bond dissociation enthalpies in kJ/mol, ±2 kJ/mol)

C#CCCC(O)CF + N (ammonia) -> C#CCCC(N)CF + O (water)
Broken: C-O in C#CCCC(O)CF 407.6, N-H in N (ammonia) 448.6
Formed: C-N in C#CCCC(N)CF 363.1, O-H in O (water) 496.4
ΔH = 856.2 - 859.5 = -3.3 kJ/mol

N#Cc1ccc(C2CCC(=O)N2)cc1 + S (hydrogen sulfide) -> O=C1CCC(S)N1 + N#Cc1ccccc1 (benzonitrile)
Broken: C-C in N#Cc1ccc(C2CCC(=O)N2)cc1 407.3, S-H in S (hydrogen sulfide) 380.5
Formed: C-S in O=C1CCC(S)N1 287.9, C-H in N#Cc1ccccc1 (benzonitrile) 473.4
ΔH = 787.8 - 761.3 = 26.5 kJ/mol

O=CCOC(=O)c1cccc(F)c1 + N (ammonia) -> Nc1cccc(C(=O)OCC=O)c1 + F (hydrogen fluoride)
Broken: C-F in O=CCOC(=O)c1cccc(F)c1 528.4, N-H in N (ammonia) 448.6
Formed: C-N in Nc1cccc(C(=O)OCC=O)c1 439.0, F-H in F (hydrogen fluoride) 570.3
ΔH = 977.0 - 1009.3 = -32.3 kJ/mol

CC(=O)NC1OC1c1ccccc1 + ClCl (chlorine) -> O=C(CCl)NC1OC1c1ccccc1 + Cl (hydrogen chloride)
Broken: C-H in CC(=O)NC1OC1c1ccccc1 411.7, Cl-Cl in ClCl (chlorine) 242.0
Formed: C-Cl in O=C(CCl)NC1OC1c1ccccc1 329.5, H-Cl in Cl (hydrogen chloride) 431.1
ΔH = 653.7 - 760.6 = -106.9 kJ/mol